# Reaction energies, calculated (gas phase, 298.15 K, from a machine-learned potential, ±0.5 kcal/mol)

{"reaction": "COC=NCC(F)F + [H][H] -> COCNCC(F)F", "type": "hydrogenation of the C=N bond", "heat_of_reaction_kcal_per_mol": -13.5, "delta_g_kcal_per_mol": -4.8, "log10_k": 3.5}